Molecules relaxed and distorted, computed positions (Å). Atoms in the order of the SMILES, hydrogens last

O=C(O)N(O)F:

45.1 kcal/mol higher:
atom x y z
O1 1.284 -0.899 0.170
C2 0.469 -0.525 -0.371
O3 -0.287 -1.256 -1.367
N4 -0.242 0.660 0.078
O5 0.342 1.282 1.102
F6 -1.569 0.268 0.355
H7 -0.977 -0.562 -1.562
H8 0.908 0.577 1.440

Relaxed:
atom x y z
O1 1.360 -0.849 0.263
C2 0.393 -0.482 -0.328
O3 -0.174 -1.103 -1.339
N4 -0.277 0.789 -0.004
O5 0.346 1.361 1.036
F6 -1.546 0.249 0.506
H7 -0.964 -0.617 -1.608
H8 0.861 0.652 1.471

COCNC(=S)NSC:

241.4 kcal/mol higher:
atom x y z
C1 -0.131 -1.340 2.045
O2 -1.172 -0.235 2.188
C3 -1.942 -0.548 0.773
N4 -0.915 -0.088 -0.289
C5 -0.486 -0.547 -1.232
S6 -0.287 -2.257 -1.380
N7 0.257 0.092 -2.179
S8 0.694 1.919 -1.960
C9 1.924 1.759 -0.755
H10 0.719 -0.837 1.564
H11 -0.388 -2.242 2.000
H12 0.347 -0.964 3.244
H13 -1.978 -1.318 0.415
H14 -2.695 0.022 0.964
H15 -0.900 1.053 -0.192
H16 0.782 -0.248 -2.745
H17 2.943 1.320 -1.336
H18 1.514 1.507 0.021
H19 2.128 2.954 -0.674

Relaxed:
atom x y z
C1 -0.074 -1.222 2.125
O2 -1.190 -0.353 2.018
C3 -1.847 -0.469 0.789
N4 -1.097 0.119 -0.295
C5 -0.441 -0.565 -1.247
S6 -0.436 -2.215 -1.441
N7 0.273 0.215 -2.131
S8 0.573 1.862 -1.979
C9 1.956 1.876 -0.821
H10 0.683 -0.994 1.371
H11 -0.379 -2.263 2.003
H12 0.344 -1.071 3.116
H13 -2.034 -1.509 0.523
H14 -2.781 0.074 0.899
H15 -1.008 1.125 -0.319
H16 0.771 -0.316 -2.827
H17 2.811 1.358 -1.247
H18 1.669 1.426 0.126
H19 2.208 2.924 -0.662

O=C(O)Cc1ncccc1C(F)(F)F:

119.1 kcal/mol higher:
atom x y z
O1 0.735 -0.498 2.557
C2 0.213 -1.403 1.946
O3 -0.061 -2.497 2.661
C4 -0.107 -1.651 0.457
C5 0.386 -0.282 -0.265
N6 1.693 -0.301 -0.508
C7 2.108 0.714 -1.310
C8 1.445 1.756 -1.540
C9 -0.245 1.673 -1.182
C10 -0.495 0.605 -0.457
C11 -1.918 0.695 -0.141
F12 -2.545 1.684 -0.424
F13 -2.005 0.296 1.151
F14 -2.706 -0.293 -0.781
H15 0.068 -2.455 3.499
H16 0.649 -2.416 0.163
H17 -1.141 -1.924 0.301
H18 3.246 0.704 -1.698
H19 1.684 2.683 -2.070
H20 -0.747 2.706 -1.335

Relaxed:
atom x y z
O1 0.661 -0.489 2.459
C2 0.216 -1.458 1.909
O3 -0.138 -2.582 2.564
C4 -0.021 -1.610 0.425
C5 0.372 -0.368 -0.320
N6 1.650 -0.324 -0.702
C7 2.089 0.769 -1.329
C8 1.287 1.864 -1.613
C9 -0.044 1.817 -1.229
C10 -0.511 0.688 -0.573
C11 -1.955 0.604 -0.167
F12 -2.600 1.752 -0.381
F13 -2.099 0.306 1.129
F14 -2.606 -0.346 -0.856
H15 0.046 -2.420 3.498
H16 0.599 -2.434 0.077
H17 -1.060 -1.892 0.274
H18 3.132 0.760 -1.616
H19 1.693 2.725 -2.120
H20 -0.712 2.642 -1.431

CN(C)[C@@H]1O[C@@H]1Cl:

121.7 kcal/mol higher:
atom x y z
C1 -1.200 0.911 -0.784
N2 0.096 0.256 -0.408
C3 0.362 -0.912 -1.171
C4 -0.255 -0.175 0.835
O5 0.004 0.925 1.869
C6 1.122 0.135 1.778
Cl7 2.600 0.476 1.276
H8 -2.084 0.323 -0.977
H9 -0.980 1.299 -1.887
H10 -1.525 1.688 -0.325
H11 1.582 -1.256 -0.812
H12 0.521 -0.473 -2.191
H13 -0.426 -1.528 -1.380
H14 -0.783 -0.806 1.078
H15 1.209 -0.794 2.514

Relaxed:
atom x y z
C1 -1.176 0.926 -0.895
N2 0.038 0.290 -0.409
C3 0.411 -0.858 -1.223
C4 -0.117 -0.108 0.939
O5 -0.011 0.930 1.918
C6 1.009 -0.030 1.866
Cl7 2.582 0.500 1.325
H8 -2.035 0.241 -0.902
H9 -1.008 1.281 -1.910
H10 -1.409 1.779 -0.263
H11 1.343 -1.278 -0.852
H12 0.562 -0.528 -2.248
H13 -0.360 -1.642 -1.223
H14 -0.918 -0.820 1.156
H15 1.092 -0.682 2.723